**Addition of hydrogen cyanide to the carbonyl group with C#N by substituent, computed (gas phase, 298.15 K, ±2 kJ/mol)**

substituent: molecule | product | reaction enthalpy (kJ/mol)
fluoro: O=C1C=CC=CC1F | N#CC1(O)C=CC=CC1F | -39.6
acetoxy: CC(=O)OC1C=CC=CC1=O | CC(=O)OC1C=CC=CC1(O)C#N | -36.7
methoxymethyl: COCC1C=CC=CC1=O | COCC1C=CC=CC1(O)C#N | -36.2
2-furyl: O=C1C=CC=CC1c1ccco1 | N#CC1(O)C=CC=CC1c1ccco1 | -33.9
chloro: O=C1C=CC=CC1Cl | N#CC1(O)C=CC=CC1Cl | -33.7
4-aminophenyl: Nc1ccc(C2C=CC=CC2=O)cc1 | N#CC1(O)C=CC=CC1c1ccc(N)cc1 | -32.0
cyclopropyl: O=C1C=CC=CC1C1CC1 | N#CC1(O)C=CC=CC1C1CC1 | -29.5
vinyl: C=CC1C=CC=CC1=O | C=CC1C=CC=CC1(O)C#N | -29.2
4-cyanophenyl: N#Cc1ccc(C2C=CC=CC2=O)cc1 | N#Cc1ccc(C2C=CC=CC2(O)C#N)cc1 | -26.5
benzyl: O=C1C=CC=CC1Cc1ccccc1 | N#CC1(O)C=CC=CC1Cc1ccccc1 | -26.3
2-hydroxyethyl: O=C1C=CC=CC1CCO | N#CC1(O)C=CC=CC1CCO | -24.5
ethyl: CCC1C=CC=CC1=O | CCC1C=CC=CC1(O)C#N | -18.7